# Reaction energies (computed, isolated molecules, 298.15 K, ±3 kJ/mol)

| reaction | type | heat of reaction (kJ/mol) | ΔG (kJ/mol) |
| --- | --- | --- | --- |
| C#Cc1coc(C=O)n1 + [H][H] ⇌ C#Cc1coc(CO)n1 | hydrogenation of the C=O bond | -84 | -50 |
| C#Cc1coc(C=O)n1 + CN ⇌ C#Cc1coc(C=NC)n1 + O | imine formation with methylamine | -33 | -28 |
| C#Cc1coc(C=O)n1 + NO ⇌ C#Cc1coc(C=NO)n1 + O | oxime formation | -63 | -54 |
| C#Cc1coc(C=O)n1 + O ⇌ C#Cc1coc(C(O)O)n1 | hydration of the carbonyl group | -29 | 17 |
| C#Cc1coc(CN)n1 + ClCl ⇌ C#Cc1coc(C(N)Cl)n1 + Cl | chlorination of a saturated carbon | -131 | -127 |
| C#Cc1coc(CN)n1 + C ⇌ C#C + Cc1coc(CN)n1 | exchange of groups with methane | 21 | 20 |
| C#Cc1coc(CN)n1 + O[N+](=O)[O-] ⇌ C#Cc1nc(CN)oc1[N+](=O)[O-] + O | nitration of the aromatic ring with nitric acid | -88 | -83 |
| C#Cc1coc(CN)n1 + [H][H] ⇌ C=Cc1coc(CN)n1 | hydrogenation of the C#C bond to C=C | -185 | -147 |
| C#Cc1coc(CO)n1 + C ⇌ C#Cc1coc(C)n1 + CO | exchange of groups with methane | 13 | 5 |
| C#Cc1coc(CO)n1 + ClCl ⇌ C#Cc1nc(CO)oc1Cl + Cl | chlorination of the aromatic ring | -105 | -103 |
| C#Cc1coc(CO)n1 + C ⇌ C#C + Cc1coc(CO)n1 | exchange of groups with methane | 19 | 18 |
| C#Cc1coc(CO)n1 + ClCl ⇌ C#Cc1coc(C(O)Cl)n1 + Cl | chlorination of a saturated carbon | -128 | -124 |
| C#Cc1coc(Cc2ccccc2)n1 + [H][H] ⇌ C=Cc1coc(Cc2ccccc2)n1 | hydrogenation of the C#C bond to C=C | -184 | -147 |
| C#Cc1coc(Cc2ccccc2)n1 + O[N+](=O)[O-] ⇌ C#Cc1coc(Cc2ccccc2[N+](=O)[O-])n1 + O | nitration of the aromatic ring with nitric acid | -118 | -109 |
| C#Cc1coc(Cc2ccccc2)n1 + O[N+](=O)[O-] ⇌ C#Cc1nc(Cc2ccccc2)oc1[N+](=O)[O-] + O | nitration of the aromatic ring with nitric acid | -90 | -83 |
| C#Cc1coc(Cc2ccccc2)n1 + ClCl ⇌ C#Cc1coc(C(Cl)c2ccccc2)n1 + Cl | chlorination of a saturated carbon | -106 | -103 |
| C#Cc1coc(N(C)C)n1 + C ⇌ C#C + Cc1coc(N(C)C)n1 | exchange of groups with methane | 22 | 21 |
| C#Cc1coc(N(C)C)n1 + ClCl ⇌ C#Cc1nc(N(C)C)oc1Cl + Cl | chlorination of the aromatic ring | -107 | -105 |
| C#Cc1coc(N(C)C)n1 + O[N+](=O)[O-] ⇌ C#Cc1nc(N(C)C)oc1[N+](=O)[O-] + O | nitration of the aromatic ring with nitric acid | -100 | -96 |
| C#Cc1coc(N(C)C)n1 + [H][H] ⇌ C=Cc1coc(N(C)C)n1 | hydrogenation of the C#C bond to C=C | -185 | -147 |
| C#Cc1coc([N+](=O)[O-])n1 + ClCl ⇌ C#Cc1nc([N+](=O)[O-])oc1Cl + Cl | chlorination of the aromatic ring | -102 | -100 |
| C#Cc1coc([N+](=O)[O-])n1 + O[N+](=O)[O-] ⇌ C#Cc1nc([N+](=O)[O-])oc1[N+](=O)[O-] + O | nitration of the aromatic ring with nitric acid | -71 | -66 |
| C#Cc1coc([N+](=O)[O-])n1 + C ⇌ C#C + Cc1coc([N+](=O)[O-])n1 | exchange of groups with methane | 12 | 11 |
| C#Cc1coc([N+](=O)[O-])n1 + [H][H] ⇌ C=Cc1coc([N+](=O)[O-])n1 | hydrogenation of the C#C bond to C=C | -190 | -152 |